**Geometry and vibrations of OC(O)(Cc1ccccc1)c1ccncc1, C13H13NO2 (computed, isolated molecules, Å, at the energy minimum)**

Frequencies (harmonic, cm-1): 33, 34, 59, 73, 112, 217, 240, 252, 290, 315, 366, 387, 391, 411, 427, 485, 491, 515, 575, 603, 629, 665, 676, 713, 747, 761, 799, 827, 857, 863, 896, 918, 937, 967, 988, 990, 1007, 1008, 1008, 1019, 1051, 1069, 1090, 1098, 1108, 1118, 1174, 1201, 1217, 1233, 1241, 1246, 1269, 1323, 1337, 1355, 1357, 1367, 1428, 1441, 1479, 1489, 1530, 1533, 1610, 1631, 1648, 1654, 3064, 3118, 3170, 3173, 3175, 3183, 3192, 3200, 3206, 3209, 3221, 3771, 3812
Zero-point energy: 618.1 kJ/mol
Entropy at 298.15 K (vibrations below 60 cm^-1 counted as 60): 484.3 J/(mol K)
Rotational constants (GHz): 1.655, 0.262, 0.246

29
OC(O)(Cc1ccccc1)c1ccncc1
O 0.9450 0.6040 -1.4523
C 0.7812 -0.1386 -0.2653
O 0.5644 -1.4917 -0.5565
C -0.4179 0.4861 0.4647
C -1.7129 0.2649 -0.2651
C -2.5285 -0.8182 0.0655
C -3.7110 -1.0590 -0.6291
C -4.0919 -0.2136 -1.6632
C -3.2865 0.8709 -1.9996
C -2.1049 1.1061 -1.3083
C 2.0172 -0.0614 0.6069
C 2.4234 -1.1291 1.3988
C 3.5408 -0.9709 2.2104
N 4.2562 0.1538 2.2862
C 3.8536 1.1717 1.5215
C 2.7538 1.1164 0.6743
H 1.6407 0.1736 -1.9581
H -0.3012 -1.5553 -0.9759
H -0.2130 1.5499 0.5831
H -0.4649 0.0394 1.4574
H -2.2385 -1.4712 0.8792
H -4.3329 -1.9001 -0.3572
H -5.0111 -0.3947 -2.2018
H -3.5794 1.5331 -2.8021
H -1.4738 1.9411 -1.5791
H 1.8886 -2.0660 1.3736
H 3.8800 -1.7904 2.8309
H 4.4417 2.0779 1.5890
H 2.4817 1.9711 0.0719